Reaction thermochemistry (calculated, isolated molecules, 298.15 K, from a machine-learned potential, ±0.04 eV)

{"reaction": "CC(C)CNC(=O)CCc1ccccc1 + ClCl (chlorine) ⇌ CC(C)CNC(=O)CCc1ccc(Cl)cc1 + Cl (hydrogen chloride)", "heat_of_reaction_ev": -1.297, "gibbs_energy_of_reaction_ev": -1.263, "log10_k": 21.4}
{"reaction": "CC(C)CNC(=O)CCc1ccccc1 + C (methane) ⇌ CC(=O)NCC(C)C + CCc1ccccc1 (ethylbenzene)", "heat_of_reaction_ev": 0.244, "gibbs_energy_of_reaction_ev": 0.052, "log10_k": -0.9}
{"reaction": "CC(C)CNC(=O)CCc1ccccc1 + ClCl (chlorine) ⇌ CC(C)C(Cl)NC(=O)CCc1ccccc1 + Cl (hydrogen chloride)", "heat_of_reaction_ev": -1.344, "gibbs_energy_of_reaction_ev": -1.310, "log10_k": 22.1}
{"reaction": "CC(C)CNC(=O)CCc1ccccc1 + O[N+](=O)[O-] (nitric acid) ⇌ CC(C)CNC(=O)CCc1ccc([N+](=O)[O-])cc1 + O (water)", "heat_of_reaction_ev": -1.290, "gibbs_energy_of_reaction_ev": -1.234, "log10_k": 20.9}
{"reaction": "CCCC(N)c1ccc(Cl)cc1 + C (methane) ⇌ CC(N)c1ccc(Cl)cc1 + CCC (propane)", "heat_of_reaction_ev": 0.130, "gibbs_energy_of_reaction_ev": 0.054, "log10_k": -0.9}
{"reaction": "CCCC(N)c1ccc(Cl)cc1 + ClCl (chlorine) ⇌ CC(Cl)CC(N)c1ccc(Cl)cc1 + Cl (hydrogen chloride)", "heat_of_reaction_ev": -1.396, "gibbs_energy_of_reaction_ev": -1.348, "log10_k": 22.8}
{"reaction": "CCCC(N)c1ccc(Cl)cc1 + O[N+](=O)[O-] (nitric acid) ⇌ CCCC(N)c1ccc(Cl)c([N+](=O)[O-])c1 + O (water)", "heat_of_reaction_ev": -1.022, "gibbs_energy_of_reaction_ev": -0.955, "log10_k": 16.1}
{"reaction": "CCCC(N)c1ccc(Cl)cc1 + O[N+](=O)[O-] (nitric acid) ⇌ CCCC(N)c1ccc(Cl)cc1[N+](=O)[O-] + O (water)", "heat_of_reaction_ev": -1.145, "gibbs_energy_of_reaction_ev": -1.070, "log10_k": 18.1}
{"reaction": "COC1CCN(N(C)C)C(=O)C1 + ClCl (chlorine) ⇌ COC1CCN(N(C)CCl)C(=O)C1 + Cl (hydrogen chloride)", "heat_of_reaction_ev": -1.326, "gibbs_energy_of_reaction_ev": -1.300, "log10_k": 22.0}
{"reaction": "COC1CCN(N(C)C)C(=O)C1 + ClCl (chlorine) ⇌ COC1(Cl)CCN(N(C)C)C(=O)C1 + Cl (hydrogen chloride)", "heat_of_reaction_ev": -1.515, "gibbs_energy_of_reaction_ev": -1.468, "log10_k": 24.8}